## Reaction thermochemistry, computed (isolated molecules, 298.15 K, ±4 kJ/mol)

reaction: type | reaction enthalpy (kJ/mol) | ΔG (kJ/mol)
CC(Oc1cc(C#N)nc(C=O)n1)S(N)(=O)=O + [H][H] (hydrogen) = CC(Oc1cc(C#N)nc(CO)n1)S(N)(=O)=O: hydrogenation of the C=O bond | -86 | -55
CC(Oc1cc(C#N)nc(C=O)n1)S(N)(=O)=O + ClCl (chlorine) = CC(Cl)(Oc1cc(C#N)nc(C=O)n1)S(N)(=O)=O + Cl (hydrogen chloride): chlorination of a saturated carbon | -111 | -106
CC(Oc1ccccc1)Oc1n[nH]c([N+](=O)[O-])n1 + O[N+](=O)[O-] (nitric acid) = CC(Oc1n[nH]c([N+](=O)[O-])n1)Oc1ccccc1[N+](=O)[O-] + O (water): nitration of the aromatic ring with nitric acid | -109 | -101
CC(Oc1ccccc1)Oc1n[nH]c([N+](=O)[O-])n1 + ClCl (chlorine) = O=[N+]([O-])c1nc(OC(CCl)Oc2ccccc2)n[nH]1 + Cl (hydrogen chloride): chlorination of a saturated carbon | -102 | -100
CC(Oc1cnc(C(=O)O)c(CP(C)C)c1CO)OC(F)(F)F + C (methane) = CP(C)C + Cc1c(C(=O)O)ncc(OC(C)OC(F)(F)F)c1CO: exchange of groups with methane | 19 | 6
CC(Oc1cnc(C(=O)O)c(CP(C)C)c1CO)OC(F)(F)F + C (methane) = CO (methanol) + Cc1c(OC(C)OC(F)(F)F)cnc(C(=O)O)c1CP(C)C: exchange of groups with methane | 9 | -1
CC(Oc1cnsc1F)S(C)(=O)=O + ClCl (chlorine) = CC(Oc1c(Cl)nsc1F)S(C)(=O)=O + Cl (hydrogen chloride): chlorination of the aromatic ring | -125 | -122
CC(Oc1cnsc1F)S(C)(=O)=O + O[N+](=O)[O-] (nitric acid) = CC(Oc1c([N+](=O)[O-])nsc1F)S(C)(=O)=O + O (water): nitration of the aromatic ring with nitric acid | -104 | -96
CC(Oc1nc(C(F)F)no1)C1Cc2cnncc2C1 + O[N+](=O)[O-] (nitric acid) = CC(Oc1nc(C(F)F)no1)C1Cc2cnnc([N+](=O)[O-])c2C1 + O (water): nitration of the aromatic ring with nitric acid | -112 | -105
CC(Oc1nc(C(F)F)no1)C1Cc2cnncc2C1 + ClCl (chlorine) = CC(Cl)(Oc1nc(C(F)F)no1)C1Cc2cnncc2C1 + Cl (hydrogen chloride): chlorination of a saturated carbon | -116 | -111
CC(Oc1nc(P(C)CC(F)F)ns1)C(F)F + C (methane) = CC(F)F + CCOc1nc(P(C)CC(F)F)ns1: exchange of groups with methane | 7 | -5
CC(Oc1nc(P(C)CC(F)F)ns1)C(F)F + ClCl (chlorine) = CC(Oc1nc(P(C)CC(F)(F)Cl)ns1)C(F)F + Cl (hydrogen chloride): chlorination of a saturated carbon | -122 | -117